Computed geometry (isolated molecules, Å, at the energy minimum)

27
C8H15NO2Si
C 0.96 -1.02 1.41
H -1.65 3.40 -0.78
H 0.77 -2.19 -2.42
H -0.44 3.73 1.39
H 1.36 -0.03 1.20
H -1.93 -1.20 -1.40
N 2.41 2.53 0.83
Si 0.11 -1.76 -0.07
H 0.25 4.69 0.08
C 1.25 -1.77 -1.54
O -1.34 1.33 1.15
H -0.18 2.76 -1.51
H 0.34 -4.14 0.57
C 0.09 3.68 0.44
C 1.39 3.06 0.68
H -2.15 -0.70 0.29
C -1.43 -0.76 -0.53
C -0.50 -3.49 0.31
H 2.15 -2.36 -1.34
C -0.72 2.88 -0.57
C -1.08 1.52 -0.01
H 1.79 -1.66 1.72
H -1.19 -3.49 1.15
H 0.27 -0.92 2.25
O -1.09 0.59 -0.96
H -1.00 -3.93 -0.55
H 1.57 -0.75 -1.79

Structure: C[Si](C)(C)COC(=O)CCC#N